Reaction thermochemistry, computed (isolated molecules, 298.15 K, ±4 kJ/mol)

reaction: type; ΔH (kJ/mol); Gibbs energy of reaction (kJ/mol)
CS(=O)(=O)C1C(=O)NC(=O)C1Cc1ccccc1 + O[N+](=O)[O-] (nitric acid) ⇌ CS(=O)(=O)C1C(=O)NC(=O)C1Cc1ccc([N+](=O)[O-])cc1 + O (water): nitration of the aromatic ring with nitric acid; -125.0; -117.8
CS(=O)(=O)C1C(=O)NC(=O)C1Cc1ccccc1 + ClCl (chlorine) ⇌ CS(=O)(=O)C1C(=O)NC(=O)C1Cc1ccc(Cl)cc1 + Cl (hydrogen chloride): chlorination of the aromatic ring; -121.9; -118.9